# Calculated electron affinities of radicals (gas phase, 298.15 K, machine-learned potential, ±1.9 kJ/mol)

radical              anion                 electron affinity (kJ/mol)
CC1C=C(C([NH])=O)C1  CC1C=C(C([NH-])=O)C1  282